Computed conformers (isolated molecules, atoms numbered as in the SMILES, hydrogens last, from a machine-learned potential, ±0.004 eV):

**C(=N/c1cnccc1S[C@@H]1CCCCO1)/c1nnno1**

| conformer | shape | relative energy (eV) |
| --- | --- | --- |
| 1 | C1-N2-C3-C4 119°; C7-C8-S9-C10 -38°; C8-S9-C10-C11 -155°; N2-C1-C16-N17 162°; S9 on C10 axial | 0.000 |
| 2 | C1-N2-C3-C4 85°; C7-C8-S9-C10 -91°; C8-S9-C10-C11 49°; N2-C1-C16-N17 -15°; S9 on C10 equatorial | 0.065 |
| 3 | C1-N2-C3-C4 119°; C7-C8-S9-C10 -47°; C8-S9-C10-C11 -156°; N2-C1-C16-N17 -25°; S9 on C10 equatorial | 0.067 |
| 4 | C1-N2-C3-C4 120°; C7-C8-S9-C10 142°; C8-S9-C10-C11 -128°; N2-C1-C16-N17 -30°; S9 on C10 axial | 0.083 |
| 5 | C1-N2-C3-C4 114°; C7-C8-S9-C10 117°; C8-S9-C10-C11 -67°; N2-C1-C16-N17 173°; S9 on C10 axial | 0.125 |

**C(=N\c1cncnc1)/c1ccccc1NCc1ccsc1**

| conformer | shape | relative energy (eV) |
| --- | --- | --- |
| 1 | C1-N2-C3-C4 43°; N2-C1-C9-C10 -179°; C13-C14-N15-C16 -3°; C14-N15-C16-C17 70°; N15-C16-C17-C18 35°; hydrogen bond N15-H···N2 1.92 Å | 0.000 |
| 2 | C1-N2-C3-C4 -139°; N2-C1-C9-C10 -179°; C13-C14-N15-C16 3°; C14-N15-C16-C17 68°; N15-C16-C17-C18 37°; hydrogen bond N15-H···N2 1.92 Å | 0.000 |
| 3 | C1-N2-C3-C4 140°; N2-C1-C9-C10 179°; C13-C14-N15-C16 0°; C14-N15-C16-C17 70°; N15-C16-C17-C18 39°; hydrogen bond N15-H···N2 1.91 Å | 0.000 |
| 4 | C1-N2-C3-C4 -45°; N2-C1-C9-C10 178°; C13-C14-N15-C16 3°; C14-N15-C16-C17 67°; N15-C16-C17-C18 36°; hydrogen bond N15-H···N2 1.91 Å | 0.001 |
| 5 | C1-N2-C3-C4 -41°; N2-C1-C9-C10 179°; C13-C14-N15-C16 -6°; C14-N15-C16-C17 178°; N15-C16-C17-C18 157°; hydrogen bond N15-H···N2 1.90 Å | 0.014 |

**C(=N/c1cncnc1)/c1ccncn1**

| conformer | shape | relative energy (eV) |
| --- | --- | --- |
| 1 | C1-N2-C3-C4 122°; N2-C1-C9-C10 -32° | 0.000 |
| 2 | C1-N2-C3-C4 -122°; N2-C1-C9-C10 -161° | 0.047 |
| 3 | C1-N2-C3-C4 94°; N2-C1-C9-C10 180° | 0.056 |